Relaxed molecules, computed positions (Å). Atoms in the order of the SMILES, hydrogens last

# C#CC[C@H](O)/C=C\C(=O)S(C)(=O)=O

atom x y z
C1 0.913 3.750 -2.340
C2 0.247 3.018 -1.653
C3 -0.565 2.062 -0.904
C4 -0.543 0.692 -1.603
O5 -0.990 0.795 -2.942
C6 -1.489 -0.250 -0.929
C7 -1.257 -0.985 0.167
C8 0.028 -1.000 0.868
O9 0.966 -0.255 0.720
S10 0.149 -2.345 2.108
C11 1.773 -2.129 2.754
O12 0.083 -3.589 1.399
O13 -0.812 -2.047 3.130
H14 1.505 4.418 -2.916
H15 -1.594 2.418 -0.849
H16 -0.179 1.952 0.109
H17 0.477 0.304 -1.561
H18 -0.456 1.469 -3.372
H19 -2.461 -0.318 -1.405
H20 -2.023 -1.641 0.557
H21 1.882 -2.918 3.495
H22 1.849 -1.150 3.216
H23 2.494 -2.247 1.952

# O=C(C[C@H]1CO1)SCOc1ccccc1

atom x y z
O1 -0.374 -0.270 -2.824
C2 0.679 -0.114 -2.252
C3 1.940 -0.860 -2.641
C4 1.659 -2.332 -2.737
C5 2.676 -3.316 -2.382
O6 1.599 -3.021 -1.488
S7 0.892 1.003 -0.905
C8 -0.823 1.647 -0.854
O9 -1.014 2.425 0.287
C10 -1.244 1.785 1.480
C11 -1.506 2.630 2.557
C12 -1.763 2.090 3.806
C13 -1.760 0.710 3.993
C14 -1.496 -0.121 2.914
C15 -1.233 0.405 1.650
H16 2.248 -0.477 -3.616
H17 2.738 -0.675 -1.922
H18 0.878 -2.613 -3.433
H19 2.644 -4.303 -2.825
H20 3.649 -2.973 -2.051
H21 -0.967 2.299 -1.709
H22 -1.504 0.801 -0.918
H23 -1.506 3.697 2.389
H24 -1.966 2.750 4.638
H25 -1.958 0.289 4.967
H26 -1.483 -1.194 3.046
H27 -1.006 -0.263 0.833

# FC(F)(F)O/C=C\C=N/CCl

atom x y z
F1 0.098 2.869 -2.839
C2 0.410 1.601 -2.690
F3 1.708 1.442 -2.939
F4 -0.255 0.880 -3.589
O5 0.094 1.246 -1.423
C6 0.345 -0.067 -1.091
C7 0.083 -0.519 0.137
C8 -0.473 0.326 1.188
N9 -0.707 0.005 2.405
C10 -0.353 -1.323 2.841
Cl11 -1.475 -2.570 2.199
H12 0.754 -0.682 -1.879
H13 0.284 -1.562 0.322
H14 -0.720 1.345 0.907
H15 0.650 -1.616 2.535
H16 -0.443 -1.379 3.918

# C=C[C@@H](C[C@@H](C=C)C(F)F)C1CC1

atom x y z
C1 -1.069 -2.269 2.379
C2 -0.467 -2.142 1.198
C3 -0.355 -0.856 0.433
C4 1.124 -0.485 0.269
C5 1.346 0.887 -0.369
C6 0.934 2.005 0.546
C7 0.122 3.001 0.199
C8 2.799 1.072 -0.755
F9 3.178 0.122 -1.652
F10 3.609 0.932 0.331
C11 -1.045 -0.985 -0.908
C12 -1.801 0.179 -1.490
C13 -2.543 -1.018 -0.962
H14 -1.120 -3.221 2.888
H15 -1.524 -1.418 2.869
H16 -0.017 -3.014 0.732
H17 -0.861 -0.072 1.006
H18 1.609 -0.504 1.246
H19 1.609 -1.249 -0.341
H20 0.781 0.962 -1.300
H21 1.355 1.979 1.545
H22 -0.314 3.053 -0.792
H23 -0.130 3.789 0.894
H24 3.001 2.048 -1.195
H25 -0.530 -1.622 -1.618
H26 -1.771 0.329 -2.559
H27 -1.840 1.084 -0.901
H28 -3.016 -1.677 -1.673
H29 -3.067 -0.909 -0.023

# C=C(C)[C@H]1CC[C@H](c2ccc(C#N)cc2)C1

atom x y z
C1 3.911 -0.313 -1.806
C2 2.777 0.368 -1.632
C3 2.666 1.818 -2.007
C4 1.529 -0.246 -1.063
C5 1.584 -1.713 -0.648
C6 0.278 -1.886 0.117
C7 0.143 -0.592 0.956
C8 -1.287 -0.163 1.135
C9 -2.033 0.298 0.046
C10 -3.355 0.681 0.194
C11 -3.961 0.605 1.452
C12 -5.329 1.002 1.610
N13 -6.436 1.324 1.737
C14 -3.233 0.147 2.548
C15 -1.907 -0.232 2.382
C16 1.033 0.448 0.221
H17 3.997 -1.359 -1.547
H18 4.786 0.167 -2.221
H19 3.582 2.176 -2.474
H20 1.840 1.972 -2.704
H21 2.463 2.435 -1.130
H22 0.741 -0.147 -1.822
H23 1.681 -2.394 -1.492
H24 2.436 -1.873 0.017
H25 -0.552 -1.949 -0.590
H26 0.245 -2.781 0.738
H27 0.560 -0.774 1.947
H28 -1.571 0.361 -0.931
H29 -3.925 1.036 -0.652
H30 -3.705 0.092 3.518
H31 -1.344 -0.585 3.236
H32 0.495 1.374 0.019
H33 1.894 0.701 0.842

# CC(C)[C@H]1COC(=O)[C@H]1c1ccc(F)cc1

atom x y z
C1 -1.730 -2.523 -0.259
C2 -0.793 -1.453 0.295
C3 -0.417 -1.787 1.733
C4 0.451 -1.325 -0.575
C5 0.159 -1.125 -2.061
O6 1.336 -0.518 -2.616
C7 2.099 0.028 -1.635
O8 3.138 0.572 -1.863
C9 1.408 -0.150 -0.289
C10 0.743 1.143 0.125
C11 0.805 1.560 1.454
C12 0.173 2.723 1.878
C13 -0.517 3.473 0.946
F14 -1.131 4.598 1.343
C15 -0.581 3.111 -0.388
C16 0.056 1.943 -0.791
H17 -1.226 -3.492 -0.293
H18 -2.608 -2.627 0.377
H19 -2.076 -2.287 -1.265
H20 -1.316 -0.492 0.281
H21 -1.308 -1.870 2.355
H22 0.109 -2.744 1.773
H23 0.227 -1.028 2.172
H24 1.035 -2.247 -0.476
H25 -0.691 -0.457 -2.219
H26 -0.014 -2.051 -2.599
H27 2.165 -0.408 0.450
H28 1.365 0.974 2.170
H29 0.219 3.051 2.905
H30 -1.110 3.739 -1.089
H31 0.031 1.674 -1.838

# C=C[C@H](OC/C=C\C(N)=O)[S@](C)=O

atom x y z
C1 2.727 -1.306 -2.357
C2 2.040 -0.244 -1.942
C3 1.055 -0.287 -0.826
O4 -0.097 0.414 -1.185
C5 -1.318 -0.141 -0.666
C6 -2.357 0.921 -0.784
C7 -3.178 1.358 0.173
C8 -3.312 0.876 1.583
N9 -2.183 0.693 2.299
O10 -4.429 0.686 2.041
S11 1.731 0.603 0.653
C12 2.917 -0.649 1.142
O13 0.652 0.559 1.681
H14 2.592 -2.278 -1.899
H15 3.435 -1.233 -3.170
H16 2.166 0.724 -2.412
H17 0.837 -1.311 -0.505
H18 -1.588 -1.003 -1.284
H19 -1.181 -0.471 0.360
H20 -2.455 1.348 -1.775
H21 -3.935 2.086 -0.084
H22 -2.294 0.394 3.251
H23 -1.256 0.897 1.959
H24 3.664 -0.768 0.361
H25 3.382 -0.293 2.057
H26 2.386 -1.580 1.332